Bond dissociation enthalpies, computed (gas phase, 298.15 K, ±0.6 kcal/mol)

C#Cc1nccc(-c2ccccc2)n1

| bond | radicals formed | bond dissociation enthalpy (kcal/mol) |
| --- | --- | --- |
| C-H | [C]#Cc1nccc(-c2ccccc2)n1 + [H] | 133.8 |
| C-C | [C]#C + [c]1nccc(-c2ccccc2)n1 | 132.8 |
| C-C | C#Cc1n[c]ccn1 + [c]1ccccc1 | 114.5 |
| C-H | C#Cc1nc[c]c(-c2ccccc2)n1 + [H] | 113.2 |
| C-H | C#Cc1nccc(-c2cc[c]cc2)n1 + [H] | 113.0 |
| C-H | C#Cc1nccc(-c2c[c]ccc2)n1 + [H] | 112.8 |
| C-H | C#Cc1nccc(-c2[c]cccc2)n1 + [H] | 111.6 |
| C-H | C#Cc1n[c]cc(-c2ccccc2)n1 + [H] | 107.1 |

C#Cc1nccc(-c2cccs2)n1

| bond | radicals formed | bond dissociation enthalpy (kcal/mol) |
| --- | --- | --- |
| C-H | [C]#Cc1nccc(-c2cccs2)n1 + [H] | 133.8 |
| C-C | [C]#C + [c]1nccc(-c2cccs2)n1 | 132.9 |
| C-C | C#Cc1n[c]ccn1 + [c]1cccs1 | 120.7 |
| C-H | C#Cc1nccc(-c2cc[c]s2)n1 + [H] | 117.5 |
| C-H | C#Cc1nccc(-c2c[c]cs2)n1 + [H] | 115.7 |
| C-H | C#Cc1nccc(-c2[c]ccs2)n1 + [H] | 115.1 |
| C-H | C#Cc1nc[c]c(-c2cccs2)n1 + [H] | 114.2 |
| C-H | C#Cc1n[c]cc(-c2cccs2)n1 + [H] | 107.2 |